A distorted molecule, computed positions (Å) and forces (kcal/mol/Å, ±0.2). Atoms in the order of the SMILES, hydrogens last

**C[Si](C)(C)/C=N/C(=O)CBr**

Energy above the relaxed shape: 13.4 kcal/mol

Positions:
C1 0.742 1.752 2.094
Si2 0.511 1.110 0.367
C3 2.200 1.116 -0.532
C4 -0.832 2.039 -0.536
C5 0.009 -0.710 0.465
N6 -1.128 -1.057 -0.148
C7 -1.506 -2.413 0.015
O8 -1.817 -2.979 1.052
C9 -1.582 -3.190 -1.287
Br10 0.243 -3.497 -1.934
H11 1.061 2.737 2.082
H12 1.488 1.185 2.601
H13 -0.212 1.675 2.564
H14 2.536 2.077 -0.645
H15 2.963 0.558 -0.041
H16 2.026 0.753 -1.579
H17 -0.966 1.682 -1.617
H18 -1.748 2.006 -0.043
H19 -0.544 3.111 -0.648
H20 0.571 -1.491 1.006
H21 -1.998 -4.155 -1.137
H22 -2.114 -2.527 -2.032

Forces:
C1 -13.1 -33.8 -22.5
Si2 23.0 -3.7 -12.8
C3 -56.3 -39.5 -23.1
C4 44.1 11.2 -58.4
C5 -55.0 -13.5 -24.1
N6 48.9 0.1 40.7
C7 -3.0 -27.2 5.1
O8 8.0 25.9 -12.9
C9 1.7 46.5 -18.3
Br10 -6.1 2.9 0.2
H11 11.2 47.1 -0.9
H12 9.4 -13.4 13.3
H13 -13.0 0.2 17.6
H14 20.0 59.3 -3.2
H15 10.0 -15.3 7.3
H16 7.5 -0.8 20.7
H17 2.7 5.5 36.3
H18 -37.5 -4.3 18.9
H19 -2.6 -14.7 5.6
H20 -3.6 5.6 -3.7
H21 -10.8 -12.0 1.2
H22 14.5 -26.0 13.3

Bond to hydrogen, length, relaxed length, force on H away from its neighbour:
C1–H11 1.035 1.091 48.3
C1–H12 1.065 1.091 20.0
C1–H13 1.066 1.090 19.4
C3–H14 1.024 1.091 62.5
C3–H15 1.065 1.091 18.5
C3–H16 1.122 1.090 -20.2
C4–H17 1.146 1.091 -36.3
C4–H18 1.041 1.089 42.1
C4–H19 1.116 1.091 -15.4
C5–H20 1.104 1.099 -7.6
C9–H21 1.061 1.082 15.3
C9–H22 1.130 1.084 -30.8